Conformers, computed (isolated molecules, atoms numbered as in the SMILES, hydrogens last, ±0.4 kJ/mol)

**COC(=O)c1ccc2ccc(C=O)cc2n1**

conformer: shape, energy above the lowest (kJ/mol)
1: C1-O2-C3-O4 0°; O2-C3-C5-C6 -180°; C10-C11-C12-O13 0°, 0.0
2: C1-O2-C3-O4 0°; O2-C3-C5-C6 -1°; C10-C11-C12-O13 0°, 6.1
3: C1-O2-C3-O4 0°; O2-C3-C5-C6 179°; C10-C11-C12-O13 180°, 6.1
4: C1-O2-C3-O4 0°; O2-C3-C5-C6 -1°; C10-C11-C12-O13 180°, 13.1
5: C1-O2-C3-O4 166°; O2-C3-C5-C6 148°; C10-C11-C12-O13 0°, 31.6

**FC(F)(F)/C=C\[C@@H]1C[C@H]1Cl**

1: F1-C2-C5-C6 177°; C5-C6-C7-C8 -145°, 0.0
2: F1-C2-C5-C6 8°; C5-C6-C7-C8 -145°, 1.8
3: F1-C2-C5-C6 -85°; C5-C6-C7-C8 129°, 9.5
4: F1-C2-C5-C6 -55°; C5-C6-C7-C8 64°, 14.2

**C#Cn1nnc(C[C@@H]2C[C@@H]3[C@@H]4CCC[C@@H]4O[C@@H]3N2)n1**

1: N5-C6-C7-C8 -89°; C6-C7-C8-C9 65°, 0.0
2: N5-C6-C7-C8 -90°; C6-C7-C8-C9 58°, 7.7
3: N5-C6-C7-C8 87°; C6-C7-C8-C9 62°, 8.2
4: N5-C6-C7-C8 -70°; C6-C7-C8-C9 -62°, 11.5
5: N5-C6-C7-C8 0°; C6-C7-C8-C9 -179°, 11.5

**C#Cn1nnc(C[C@@H]2C[C@@H]3[C@H]4CCC[C@@H]4O[C@@H]3N2)n1**

1: N5-C6-C7-C8 -71°; C6-C7-C8-C9 -62°, 0.0
2: N5-C6-C7-C8 99°; C6-C7-C8-C9 -174°, 2.2
3: N5-C6-C7-C8 -17°; C6-C7-C8-C9 -175°, 7.2
4: N5-C6-C7-C8 52°; C6-C7-C8-C9 178°, 9.7
5: N5-C6-C7-C8 87°; C6-C7-C8-C9 -64°, 9.8

**C#Cn1nnc(C[C@@H]2C[C@H]3[C@@H]4CCC[C@H]4O[C@@H]3N2)n1**

1: N5-C6-C7-C8 101°; C6-C7-C8-C9 -67°, 0.0
2: N5-C6-C7-C8 -74°; C6-C7-C8-C9 62°, 1.0
3: N5-C6-C7-C8 -95°; C6-C7-C8-C9 54°, 1.4
4: N5-C6-C7-C8 75°; C6-C7-C8-C9 53°, 1.6

**Fc1ccc(Cc2cccc3ccnnc23)cc1**

1: C4-C5-C6-C7 96°; C5-C6-C7-C8 97°, 0.0
2: C4-C5-C6-C7 -86°; C5-C6-C7-C8 94°, 0.1
3: C4-C5-C6-C7 -93°; C5-C6-C7-C8 91°, 0.2
4: C4-C5-C6-C7 -87°; C5-C6-C7-C8 -1°, 1.4